**Bond lengths and angles, computed (gas phase, atoms numbered as in the SMILES, hydrogens last)**

Fc1ccc([C@H](Br)CC2CCC2)cc1

| bond | length (Å) |
| --- | --- |
| F1-C2 | 1.343 |
| C2:C3 | 1.380 |
| C3:C4 | 1.392 |
| C4:C5 | 1.391 |
| C5-C6 | 1.498 |
| C6-Br7 | 1.972 |
| C6-C8 | 1.521 |
| C8-C9 | 1.518 |
| C9-C10 | 1.545 |
| C10-C11 | 1.543 |
| C11-C12 | 1.544 |
| C5:C13 | 1.396 |
| C13:C14 | 1.387 |
| C14:C2 | 1.386 |
| C12-C9 | 1.549 |
| C3-H15 | 1.080 |
| C4-H16 | 1.082 |
| C6-H17 | 1.088 |
| C8-H18 | 1.093 |
| C8-H19 | 1.092 |
| C9-H20 | 1.094 |
| C10-H21 | 1.088 |
| C10-H22 | 1.091 |
| C11-H23 | 1.089 |
| C11-H24 | 1.087 |
| C12-H25 | 1.091 |
| C12-H26 | 1.088 |
| C13-H27 | 1.082 |
| C14-H28 | 1.080 |

| angle | value (degrees) |
| --- | --- |
| F1-C2-C3 | 119.0 |
| F1-C2-C14 | 118.7 |
| C3-C2-C14 | 122.3 |
| C2-C3-C4 | 118.3 |
| C3-C4-C5 | 121.1 |
| C4-C5-C6 | 119.8 |
| C4-C5-C13 | 119.0 |
| C6-C5-C13 | 121.2 |
| C5-C6-Br7 | 110.0 |
| C5-C6-C8 | 114.4 |
| Br7-C6-C8 | 108.7 |
| C6-C8-C9 | 112.6 |
| C8-C9-C10 | 117.3 |
| C8-C9-C12 | 120.7 |

C=Cc1cccnc1F

| bond | length (Å) |
| --- | --- |
| C1=C2 | 1.336 |
| C2-C3 | 1.466 |
| C3:C4 | 1.392 |
| C4:C5 | 1.389 |
| C5:C6 | 1.386 |
| C6:N7 | 1.339 |
| N7:C8 | 1.305 |
| C8-F9 | 1.337 |
| C8:C3 | 1.399 |
| C1-H10 | 1.081 |
| C1-H11 | 1.079 |
| C2-H12 | 1.081 |
| C4-H13 | 1.081 |
| C5-H14 | 1.079 |
| C6-H15 | 1.081 |

| angle | value (degrees) |
| --- | --- |
| C1-C2-C3 | 124.5 |
| C2-C3-C4 | 124.0 |
| C2-C3-C8 | 121.1 |
| C4-C3-C8 | 114.9 |
| C3-C4-C5 | 120.1 |
| C4-C5-C6 | 118.5 |
| C5-C6-N7 | 122.9 |
| C6-N7-C8 | 116.7 |
| N7-C8-F9 | 115.5 |
| N7-C8-C3 | 126.9 |
| F9-C8-C3 | 117.6 |